## Conformers (computed, isolated molecules, atoms numbered as in the SMILES, hydrogens last, ±0.1 kcal/mol)

### C(=C/c1nncc2c1CCCC2)/c1cccnn1

conformer,shape,energy above the lowest (kcal/mol)
1,C1-C2-C3-N4 116°; C2-C1-C13-C14 -39°,0.00
2,C1-C2-C3-N4 112°; C2-C1-C13-C14 -38°,0.46
3,C1-C2-C3-N4 -59°; C2-C1-C13-C14 35°,0.82
4,C1-C2-C3-N4 -36°; C2-C1-C13-C14 -26°,1.15
5,C1-C2-C3-N4 44°; C2-C1-C13-C14 26°,1.43

### C(=C\c1nncc2c1CCCC2)/c1cccnn1

conformer,shape,energy above the lowest (kcal/mol)
1,C1-C2-C3-N4 4°; C2-C1-C13-C14 -180°,0.00
2,C1-C2-C3-N4 -160°; C2-C1-C13-C14 2°,2.08
3,C1-C2-C3-N4 7°; C2-C1-C13-C14 15°,2.26
4,C1-C2-C3-N4 3°; C2-C1-C13-C14 180°,3.52
5,C1-C2-C3-N4 -135°; C2-C1-C13-C14 0°,4.31

### NC(=O)[C@@]1(/C=N/c2cccc(C(F)(F)F)c2)CCCCO1

conformer,shape,energy above the lowest (kcal/mol)
1,H22-N1-C2-O3 2°; N1-C2-C4-C5 122°; C2-C4-C5-N6 -115°; C5-N6-C7-C8 -46°; C10-C11-C12-F13 76°; C2 on C4 equatorial; C5 on C4 axial,0.00
2,H22-N1-C2-O3 -169°; N1-C2-C4-C5 78°; C2-C4-C5-N6 99°; C5-N6-C7-C8 48°; C10-C11-C12-F13 100°; C2 on C4 axial; C5 on C4 equatorial,1.27
3,H22-N1-C2-O3 -5°; N1-C2-C4-C5 78°; C2-C4-C5-N6 92°; C5-N6-C7-C8 -48°; C10-C11-C12-F13 99°; C2 on C4 axial; C5 on C4 equatorial,1.34
4,H22-N1-C2-O3 12°; N1-C2-C4-C5 84°; C2-C4-C5-N6 11°; C5-N6-C7-C8 -47°; C10-C11-C12-F13 151°; C2 on C4 axial; C5 on C4 equatorial,1.60

### NC(=O)[C@@]1(/C=N\c2cccc(C(F)(F)F)c2)CCCCO1

conformer,shape,energy above the lowest (kcal/mol)
1,H22-N1-C2-O3 168°; N1-C2-C4-C5 136°; C2-C4-C5-N6 -85°; C5-N6-C7-C8 -116°; C10-C11-C12-F13 134°; C2 on C4 equatorial; C5 on C4 axial,0.00
2,H22-N1-C2-O3 170°; N1-C2-C4-C5 137°; C2-C4-C5-N6 -86°; C5-N6-C7-C8 72°; C10-C11-C12-F13 -90°; C2 on C4 equatorial; C5 on C4 axial,0.36
3,H22-N1-C2-O3 0°; N1-C2-C4-C5 118°; C2-C4-C5-N6 98°; C5-N6-C7-C8 116°; C10-C11-C12-F13 15°; C2 on C4 equatorial; C5 on C4 axial,1.24
4,H22-N1-C2-O3 -4°; N1-C2-C4-C5 76°; C2-C4-C5-N6 89°; C5-N6-C7-C8 -75°; C10-C11-C12-F13 93°; C2 on C4 axial; C5 on C4 equatorial,1.94
5,H22-N1-C2-O3 -5°; N1-C2-C4-C5 70°; C2-C4-C5-N6 43°; C5-N6-C7-C8 88°; C10-C11-C12-F13 59°; C2 on C4 axial; C5 on C4 equatorial,2.20

### NC[C@@H](C=O)C[SiH3]

conformer,shape,energy above the lowest (kcal/mol)
1,H8-N1-C2-C3 79°; N1-C2-C3-C4 -64°; C2-C3-C4-O5 -5°; C2-C3-C6-Si7 -54°,0.00
2,H8-N1-C2-C3 76°; N1-C2-C3-C4 -68°; C2-C3-C4-O5 2°; C2-C3-C6-Si7 63°,0.46
3,H8-N1-C2-C3 -71°; N1-C2-C3-C4 -63°; C2-C3-C4-O5 139°; C2-C3-C6-Si7 57°,1.42
4,H8-N1-C2-C3 -60°; N1-C2-C3-C4 62°; C2-C3-C4-O5 8°; C2-C3-C6-Si7 68°,1.67
5,H8-N1-C2-C3 -60°; N1-C2-C3-C4 -68°; C2-C3-C4-O5 109°; C2-C3-C6-Si7 164°,1.84

### O=C1CC[C@@H](Br)N1

conformer,shape,energy above the lowest (kcal/mol)
1,differs in other angles,0.00
2,differs in other angles,2.81